Enthalpies of isomers, computed (gas phase, 298.15 K):

C19H15N3OS (±1 kcal/mol)

| isomer | ΔH relative to the lowest isomer listed (kcal/mol) |
| --- | --- |
| C#C[C@](SC)(c1cccc(C(C)=O)c1)c1ccc2nnncc2c1 | 21.2 |
| C=CC#C[C@]1(C#Cc2ccc3ncnc(C(C)=O)c3c2)CNCS1 | 35.2 |
| Cc1c[nH]c(C#C[C@]2(CC(=O)c3cnsc3)Cc3ccccc32)n1 | 0.0 |

C14H18 (±0.6 kcal/mol)

| isomer | ΔH relative to the lowest isomer listed (kcal/mol) |
| --- | --- |
| C=C[C@H]1CCC[C@@H]1Cc1ccccc1 | 4.5 |
| C=C[C@H]1CCC[C@@H](c2ccccc2)C1 | 0.0 |
| C=CCC[C@H](C=C)Cc1ccccc1 | 20.8 |
| c1ccc([C@H]2CCC[C@@H]2C2CC2)cc1 | 11.1 |
| C=C[C@H]1CCCC[C@@H]1c1ccccc1 | 0.1 |
| C=CCC[C@H](C=C)c1ccc(C)cc1 | 18.8 |

C20H25NO (±0.3 kcal/mol)

| isomer | ΔH relative to the lowest isomer listed (kcal/mol) |
| --- | --- |
| c1ccc2c(O[C@H]3CC[C@H]4NCCCCC[C@@H]43)cccc2c1 | 1.9 |
| c1ccc2c(O[C@H]3CC[C@@H]4NCCCCC[C@H]43)cccc2c1 | 0.7 |
| c1ccc2c(O[C@H]3CC[C@H]4NCCCCC[C@H]43)cccc2c1 | 3.1 |
| c1ccc2c(O[C@H]3CC[C@@H]4NCCCCC[C@@H]43)cccc2c1 | 0.0 |

C7H9N3 (±0.2 kcal/mol)

| isomer | ΔH relative to the lowest isomer listed (kcal/mol) |
| --- | --- |
| CN/C=C/c1cnccn1 | 2.6 |
| CN/C=C\c1cnccn1 | 0.0 |

C11H15NO3S (±0.3 kcal/mol)

| isomer | ΔH relative to the lowest isomer listed (kcal/mol) |
| --- | --- |
| C[C@H](Cc1ccncc1)OC(=O)C[S@@](C)=O | 0.0 |
| C[C@H](Cc1ccncc1)OC(=O)C[S@](C)=O | 0.0 |

C9H15NO (±0.2 kcal/mol)

| isomer | ΔH relative to the lowest isomer listed (kcal/mol) |
| --- | --- |
| N[C@H]1CCC(=O)[C@@H](C2CC2)C1 | 0.3 |
| N[C@H]1CCC(=O)[C@H](C2CC2)C1 | 0.0 |

C7H10O (±0.4 kcal/mol)

| isomer | ΔH relative to the lowest isomer listed (kcal/mol) |
| --- | --- |
| OCC1C=CCC=C1 | 9.8 |
| O=C[C@H]1C=CCCC1 | 0.4 |
| C=C(C)[C@H]1C=C1OC | 67.2 |
| CC(C)C1=C[C@H]1C=O | 42.1 |
| CCC1=C[C@H]1C(C)=O | 37.6 |
| O=C[C@H]1CC=CCC1 | 0.0 |
| COC1C=CCC=C1 | 19.5 |
| OCCC1C=CC=C1 | 11.8 |
| C[C@@H]1C=C[C@@H](O)C=C1 | 7.4 |
| CCC1C=COC=C1 | 12.6 |
| C=C(C)[C@H]1C=C1CO | 58.6 |
| C=C(C)C1=C[C@H]1CO | 54.5 |

C9H13N (±0.2 kcal/mol)

| isomer | ΔH relative to the lowest isomer listed (kcal/mol) |
| --- | --- |
| CC(C)[C@H]1C[C@@H]1/C=C\C#N | 0.0 |
| CC(C)[C@H]1C[C@H]1/C=C/C#N | 1.6 |
| CC(C)[C@H]1C[C@@H]1/C=C/C#N | 2.2 |
| CC(C)[C@H]1C[C@H]1/C=C\C#N | 1.2 |